**Geometry (computed, isolated molecules, Å, at the energy minimum)**

29
C10H15N3O
H -1.6331 3.8247 0.7100
H 1.3193 0.4751 -2.5756
N -1.7723 -0.0583 0.4881
H 2.4672 0.2150 1.5707
H 2.0192 1.7970 0.9360
H 0.2994 2.4950 0.0773
H -2.6529 2.2773 0.8980
H 3.5645 -0.9152 -1.0449
N -0.0972 -1.4656 -0.0702
C -3.7500 -2.0691 0.8990
H -4.1930 -1.4072 0.1562
C -2.3501 -2.4383 0.4904
H -4.3388 -2.9750 0.9989
C -1.7134 2.7508 0.6635
C 1.8021 0.9972 -1.7501
H 1.3049 1.9567 -1.6210
C 1.7792 0.1315 -0.4845
H 2.8369 1.1934 -2.0305
O -1.9922 -3.5811 0.3191
C 2.4773 0.8434 0.6807
C 2.5374 -1.1638 -0.7770
H 3.5160 1.0348 0.4113
C -0.6451 2.0402 0.3150
N -0.6439 0.6352 0.2219
C 0.3620 -0.2328 -0.1149
H 2.0791 -1.7096 -1.5986
H 2.5456 -1.8191 0.0909
C -1.3965 -1.3103 0.3003
H -3.7315 -1.5218 1.8403

Structure: C=Cn1nc(C(C)=O)nc1C(C)(C)C

29
C8H8F2N6O4S
H 1.3511 0.3214 -1.9899
N -0.4539 0.8115 0.4639
C 0.4993 -4.0513 1.3861
S -1.2944 1.2602 -0.9153
N -0.1102 -5.0022 0.4672
F -1.1812 -1.4926 2.3579
C 0.4183 -2.6245 0.9626
C -0.4140 3.1041 1.5045
N 1.8167 1.9745 -3.1181
C -0.3106 -1.5581 1.3690
O 0.6035 1.1480 2.4240
N 1.2209 3.1324 -3.2929
H 0.3317 -4.9511 -0.4408
H 0.0180 -4.1359 2.3587
H -1.4910 3.2186 1.5890
C 0.0448 -0.5074 0.4981
O -2.1595 2.3300 -0.5838
N 0.9356 -0.9066 -0.3726
C -0.0550 1.9130 -1.9371
H -0.1112 3.5680 0.5674
O -1.7620 0.0443 -1.4728
F -0.7173 4.1501 -2.5608
H -1.0899 -4.7903 0.3344
N 1.0579 1.2376 -2.3205
H 1.5469 -4.3179 1.5188
C 0.0869 3.1204 -2.5833
O 1.1682 -2.2365 -0.0950
C -0.0366 1.6574 1.5427
H 0.0869 3.5827 2.3386

Structure: CC(=O)N(c1noc(CN)c1F)S(=O)(=O)c1[nH]nnc1F